**Reaction energies, computed (isolated molecules, 298.15 K, ±0.7 kcal/mol)**

reaction                                                                                          reaction enthalpy (kcal/mol)  ΔG (kcal/mol)
CC(=O)CC(=O)Nc1cccc(C)c1 + chlorine (ClCl) = CC(=O)CC(=O)Nc1cccc(CCl)c1 + hydrogen chloride (Cl)  -27.2                         -26.0
CC(=O)CC(=O)Nc1cccc(C)c1 + hydrogen ([H][H]) = Cc1cccc(NC(=O)CC(C)O)c1                            -15.4                         -6.1
CC(=O)CC(=O)Nc1cccc(C)c1 + methane (C) = 2-butanone (CCC(C)=O) + Cc1cccc(NC=O)c1                  9.2                           6.1
CC(=O)CC(=O)Nc1cccc(C)c1 + chlorine (ClCl) = Cc1cccc(NC(=O)CC(=O)CCl)c1 + hydrogen chloride (Cl)  -23.7                         -23.0
N#CCCC(F)CC(=O)O + methane (C) = propionic acid (CCC(=O)O) + N#CCCCF                              5.5                           3.0
N#CCCC(F)CC(=O)O + chlorine (ClCl) = N#CCCC(F)C(Cl)C(=O)O + hydrogen chloride (Cl)                -22.7                         -21.9
N#CCCC(F)CC(=O)O = CC(F)CCC#N + carbon dioxide (O=C=O)                                            -8.6                          -19.1
N#CCCC(F)CC(=O)O + methylamine (CN) = CNC(=O)CC(F)CCC#N + water (O)                               -7.2                          -6.8